Conformers, computed (gas phase, atoms numbered as in the SMILES, hydrogens last, ±0.1 kcal/mol):

OB(O)C/C(O)=C\Br:

conformer: shape | ΔE (kcal/mol)
1: H9-O1-B2-O3 -1°; O1-B2-O3-H10 178°; O1-B2-C4-C5 152°; B2-C4-C5-O6 59°; C4-C5-O6-H13 178° | 0.00
2: H9-O1-B2-O3 -178°; O1-B2-O3-H10 1°; O1-B2-C4-C5 24°; B2-C4-C5-O6 90°; C4-C5-O6-H13 -178° | 0.70
3: H9-O1-B2-O3 179°; O1-B2-O3-H10 0°; O1-B2-C4-C5 65°; B2-C4-C5-O6 88°; C4-C5-O6-H13 5° | 1.46

C=CC/C=C/[C@@H]1C[C@H]1C:

1: C1-C2-C3-C4 -10°; C2-C3-C4-C5 117°; C4-C5-C6-C7 -19° | 0.00
2: C1-C2-C3-C4 -10°; C2-C3-C4-C5 116°; C4-C5-C6-C7 92° | 0.13
3: C1-C2-C3-C4 11°; C2-C3-C4-C5 -114°; C4-C5-C6-C7 95° | 0.24
4: C1-C2-C3-C4 -8°; C2-C3-C4-C5 118°; C4-C5-C6-C7 33° | 0.56
5: C1-C2-C3-C4 117°; C2-C3-C4-C5 -11°; C4-C5-C6-C7 36° | 0.85

C=CC/C=C\[C@@H]1C[C@@H]1C:

1: C1-C2-C3-C4 -9°; C2-C3-C4-C5 89°; C4-C5-C6-C7 -153° | 0.00
2: C1-C2-C3-C4 -9°; C2-C3-C4-C5 110°; C4-C5-C6-C7 -46° | 0.43
3: C1-C2-C3-C4 11°; C2-C3-C4-C5 -122°; C4-C5-C6-C7 155° | 0.68
4: C1-C2-C3-C4 -120°; C2-C3-C4-C5 -121°; C4-C5-C6-C7 160° | 0.77
5: C1-C2-C3-C4 115°; C2-C3-C4-C5 116°; C4-C5-C6-C7 151° | 0.91

C=CC/C=C\[C@@H]1C[C@H]1C:

1: C1-C2-C3-C4 9°; C2-C3-C4-C5 -110°; C4-C5-C6-C7 119° | 0.00
2: C1-C2-C3-C4 -11°; C2-C3-C4-C5 111°; C4-C5-C6-C7 -47° | 0.24
3: C1-C2-C3-C4 -10°; C2-C3-C4-C5 113°; C4-C5-C6-C7 149° | 0.76
4: C1-C2-C3-C4 116°; C2-C3-C4-C5 117°; C4-C5-C6-C7 146° | 0.76
5: C1-C2-C3-C4 114°; C2-C3-C4-C5 116°; C4-C5-C6-C7 -74° | 0.89

CN(C)C[C@@H](Cl)CN:

1: C1-N2-C4-C5 169°; N2-C4-C5-Cl6 -173°; C4-C5-C7-N8 -52°; C5-C7-N8-H20 -54° | 0.00
2: C1-N2-C4-C5 170°; N2-C4-C5-Cl6 -179°; C4-C5-C7-N8 175°; C5-C7-N8-H20 67° | 0.15
3: C1-N2-C4-C5 155°; N2-C4-C5-Cl6 173°; C4-C5-C7-N8 -58°; C5-C7-N8-H20 172° | 0.31
4: C1-N2-C4-C5 -73°; N2-C4-C5-Cl6 177°; C4-C5-C7-N8 73°; C5-C7-N8-H20 -49°; hydrogen bond N8-H···N2 2.26 Å | 0.79
5: C1-N2-C4-C5 -171°; N2-C4-C5-Cl6 60°; C4-C5-C7-N8 178°; C5-C7-N8-H20 -60° | 1.61

Cc1ccc(COC(=N)COC(F)(F)F)cc1:

1: C4-C5-C6-O7 78°; C5-C6-O7-C8 83°; C6-O7-C8-N9 5°; O7-C8-C10-O11 -177°; C8-C10-O11-C12 -174° | 0.00
2: C4-C5-C6-O7 -90°; C5-C6-O7-C8 -179°; C6-O7-C8-N9 0°; O7-C8-C10-O11 -180°; C8-C10-O11-C12 180° | 0.21
3: C4-C5-C6-O7 87°; C5-C6-O7-C8 -178°; C6-O7-C8-N9 0°; O7-C8-C10-O11 -178°; C8-C10-O11-C12 180° | 0.24
4: C4-C5-C6-O7 86°; C5-C6-O7-C8 179°; C6-O7-C8-N9 -1°; O7-C8-C10-O11 176°; C8-C10-O11-C12 167° | 0.28
5: C4-C5-C6-O7 -75°; C5-C6-O7-C8 180°; C6-O7-C8-N9 0°; O7-C8-C10-O11 -179°; C8-C10-O11-C12 -107° | 0.68